## Electron affinities of radicals, computed (isolated molecules, 298.15 K, from a machine-learned potential, ±0.4 kcal/mol)

| radical | anion | electron affinity (kcal/mol) |
| --- | --- | --- |
| OCC1=N[N]CC1 | OCC1=N[N-]CC1 | 32.1 |
| SC1=N[N]CC1 | SC1=N[N-]CC1 | 32.2 |
| OB(O)C1=N[N]CC1 | OB(O)C1=N[N-]CC1 | 40.4 |
| [O]CC1=NNCC1 | [O-]CC1=NNCC1 | 49.2 |
| [S]C1=NNCC1 | [S-]C1=NNCC1 | 50.1 |
| [C]#CCn1cccc1 | [C-]#CCn1cccc1 | 75.2 |
| [O]B(O)C1=NNCC1 | [O-]B(O)C1=NNCC1 | 76.3 |